Conformers, computed (isolated molecules, atoms numbered as in the SMILES, hydrogens last, ±0.4 kJ/mol)

O=[N+]([O-])/N=C/C=C/c1ccco1

| conformer | shape | energy above the lowest (kJ/mol) |
| --- | --- | --- |
| 1 | O1-N2-N4-C5 -156°; N4-C5-C6-C7 -179°; C6-C7-C8-C9 -180° | 0.0 |
| 2 | O1-N2-N4-C5 -24°; N4-C5-C6-C7 179°; C6-C7-C8-C9 0° | 4.9 |
| 3 | O1-N2-N4-C5 -159°; N4-C5-C6-C7 -1°; C6-C7-C8-C9 -180° | 8.9 |
| 4 | O1-N2-N4-C5 -26°; N4-C5-C6-C7 -2°; C6-C7-C8-C9 -2° | 16.5 |

O=[N+]([O-])/N=C/C=C\c1ccco1

| conformer | shape | energy above the lowest (kJ/mol) |
| --- | --- | --- |
| 1 | O1-N2-N4-C5 -149°; N4-C5-C6-C7 -179°; C6-C7-C8-C9 -179° | 0.0 |
| 2 | O1-N2-N4-C5 -150°; N4-C5-C6-C7 170°; C6-C7-C8-C9 -24° | 6.7 |
| 3 | O1-N2-N4-C5 8°; N4-C5-C6-C7 -1°; C6-C7-C8-C9 0° | 11.3 |
| 4 | O1-N2-N4-C5 -151°; N4-C5-C6-C7 -40°; C6-C7-C8-C9 173° | 27.5 |

O=[N+]([O-])c1ccc(/C=C/C=N/B(O)O)cc1

| conformer | shape | energy above the lowest (kJ/mol) |
| --- | --- | --- |
| 1 | O1-N2-C4-C5 0°; C6-C7-C8-C9 176°; C8-C9-C10-N11 180°; C10-N11-B12-O13 -156°; N11-B12-O13-H22 -1° | 0.0 |
| 2 | O1-N2-C4-C5 -1°; C6-C7-C8-C9 177°; C8-C9-C10-N11 179°; C10-N11-B12-O13 -167°; N11-B12-O13-H22 -1° | 0.2 |
| 3 | O1-N2-C4-C5 180°; C6-C7-C8-C9 179°; C8-C9-C10-N11 -179°; C10-N11-B12-O13 94°; N11-B12-O13-H22 175° | 16.8 |

O=[N+]([O-])c1ccc(/C=C\C=N/B(O)O)cc1

| conformer | shape | energy above the lowest (kJ/mol) |
| --- | --- | --- |
| 1 | O1-N2-C4-C5 -178°; C6-C7-C8-C9 -41°; C8-C9-C10-N11 172°; C10-N11-B12-O13 112°; N11-B12-O13-H22 1° | 0.0 |
| 2 | O1-N2-C4-C5 -1°; C6-C7-C8-C9 141°; C8-C9-C10-N11 172°; C10-N11-B12-O13 70°; N11-B12-O13-H22 172° | 0.0 |
| 3 | O1-N2-C4-C5 -180°; C6-C7-C8-C9 -141°; C8-C9-C10-N11 -174°; C10-N11-B12-O13 -92°; N11-B12-O13-H22 1° | 5.3 |
| 4 | O1-N2-C4-C5 -178°; C6-C7-C8-C9 -41°; C8-C9-C10-N11 169°; C10-N11-B12-O13 90°; N11-B12-O13-H22 172° | 15.6 |

O=[N+]([O-])c1ccc(/C=C/C=N/[C@H]2CO2)cc1

| conformer | shape | energy above the lowest (kJ/mol) |
| --- | --- | --- |
| 1 | O1-N2-C4-C5 -179°; C6-C7-C8-C9 0°; C8-C9-C10-N11 180°; C10-N11-C12-C13 -78° | 0.0 |
| 2 | O1-N2-C4-C5 -1°; C6-C7-C8-C9 -1°; C8-C9-C10-N11 180°; C10-N11-C12-C13 150° | 6.7 |
| 3 | O1-N2-C4-C5 -1°; C6-C7-C8-C9 175°; C8-C9-C10-N11 0°; C10-N11-C12-C13 -77° | 10.4 |

O=[N+]([O-])c1ccc(/C=C/C=N\[C@H]2CO2)cc1

| conformer | shape | energy above the lowest (kJ/mol) |
| --- | --- | --- |
| 1 | O1-N2-C4-C5 1°; C6-C7-C8-C9 -171°; C8-C9-C10-N11 -178°; C10-N11-C12-C13 -96° | 0.0 |
| 2 | O1-N2-C4-C5 -1°; C6-C7-C8-C9 174°; C8-C9-C10-N11 180°; C10-N11-C12-C13 132° | 8.9 |
| 3 | O1-N2-C4-C5 180°; C6-C7-C8-C9 -171°; C8-C9-C10-N11 36°; C10-N11-C12-C13 -163° | 17.7 |
| 4 | O1-N2-C4-C5 -1°; C6-C7-C8-C9 -10°; C8-C9-C10-N11 35°; C10-N11-C12-C13 -161° | 18.1 |
| 5 | O1-N2-C4-C5 -179°; C6-C7-C8-C9 -7°; C8-C9-C10-N11 -33°; C10-N11-C12-C13 -104° | 22.4 |